Bond strengths (computed, gas phase, 298.15 K, ±0.5 kcal/mol)

**CCCS(=O)(=O)O**

bond	radicals formed	bond dissociation enthalpy (kcal/mol)
O-H	CCCS([O])(=O)=O + hydrogen atom, [H]	107.9
C-H	[CH2]CCS(=O)(=O)O + hydrogen atom, [H]	101.6
C-H	CC[CH]S(=O)(=O)O + hydrogen atom, [H]	100.6
C-H	C[CH]CS(=O)(=O)O + hydrogen atom, [H]	98.1
C-C	ethyl radical, [CH2]C + [CH2]S(=O)(=O)O	92.7
C-C	methyl radical, [CH3] + [CH2]CS(=O)(=O)O	90.1
O-S	CCC[S](=O)=O + hydroxyl radical, [OH]	89.8
C-S	[CH2]CC + O=[S](=O)O	79.3

**CN(C)CS(=O)(=O)O**

bond	radicals formed	bond dissociation enthalpy (kcal/mol)
C-H	[CH2]N(C)CS(=O)(=O)O + hydrogen atom, [H]	92.8
C-H	CN(C)[CH]S(=O)(=O)O + hydrogen atom, [H]	90.0
O-H	CN(C)CS([O])(=O)=O + hydrogen atom, [H]	85.9
C-N	C[N]C + [CH2]S(=O)(=O)O	81.6
O-S	CN(C)C[S](=O)=O + hydroxyl radical, [OH]	80.8
C-N	methyl radical, [CH3] + C[N]CS(=O)(=O)O	79.1
C-S	[CH2]N(C)C + O=[S](=O)O	69.4

**COC(=O)CS(=O)(=O)O**

bond	radicals formed	bond dissociation enthalpy (kcal/mol)
O-H	COC(=O)CS([O])(=O)=O + hydrogen atom, [H]	113.1
C-H	[CH2]OC(=O)CS(=O)(=O)O + hydrogen atom, [H]	103.5
C-O	methoxy radical, C[O] + O=[C]CS(=O)(=O)O	103.4
C-H	COC(=O)[CH]S(=O)(=O)O + hydrogen atom, [H]	99.5
C-C	CO[C]=O + [CH2]S(=O)(=O)O	95.9
O-S	COC(=O)C[S](=O)=O + hydroxyl radical, [OH]	93.8
C-O	methyl radical, [CH3] + [O]C(=O)CS(=O)(=O)O	93.2
C-S	[CH2]C(=O)OC + O=[S](=O)O	74.2

**COCCS(=O)(=O)O**

bond	radicals formed	bond dissociation enthalpy (kcal/mol)
O-H	COCCS([O])(=O)=O + hydrogen atom, [H]	112.2
C-H	COC[CH]S(=O)(=O)O + hydrogen atom, [H]	103.1
C-H	[CH2]OCCS(=O)(=O)O + hydrogen atom, [H]	98.5
C-H	CO[CH]CS(=O)(=O)O + hydrogen atom, [H]	95.8
C-C	[CH2]OC + [CH2]S(=O)(=O)O	93.0
O-S	COCC[S](=O)=O + hydroxyl radical, [OH]	92.7
C-O	methoxy radical, C[O] + [CH2]CS(=O)(=O)O	88.9
C-O	methyl radical, [CH3] + [O]CCS(=O)(=O)O	86.6
C-S	[CH2]COC + O=[S](=O)O	82.5

**COc1ccc(CS(=O)(=O)O)cc1**

bond	radicals formed	bond dissociation enthalpy (kcal/mol)
C-H	COc1c[c]c(CS(=O)(=O)O)cc1 + hydrogen atom, [H]	113.1
C-H	COc1[c]cc(CS(=O)(=O)O)cc1 + hydrogen atom, [H]	113.0
O-H	COc1ccc(CS([O])(=O)=O)cc1 + hydrogen atom, [H]	108.9
C-C	COc1cc[c]cc1 + [CH2]S(=O)(=O)O	108.1
C-O	methoxy radical, C[O] + O=S(=O)(O)Cc1cc[c]cc1	102.6
C-H	[CH2]Oc1ccc(CS(=O)(=O)O)cc1 + hydrogen atom, [H]	98.1
C-H	COc1ccc([CH]S(=O)(=O)O)cc1 + hydrogen atom, [H]	90.9
O-S	COc1ccc(C[S](=O)=O)cc1 + hydroxyl radical, [OH]	90.1
C-S	[CH2]c1ccc(OC)cc1 + O=[S](=O)O	67.6
C-O	methyl radical, [CH3] + [O]c1ccc(CS(=O)(=O)O)cc1	66.4

**CS(=O)(=O)O**

bond	radicals formed	bond dissociation enthalpy (kcal/mol)
O-H	CS([O])(=O)=O + hydrogen atom, [H]	108.0
C-H	[CH2]S(=O)(=O)O + hydrogen atom, [H]	104.8
O-S	C[S](=O)=O + hydroxyl radical, [OH]	90.4
C-S	methyl radical, [CH3] + O=[S](=O)O	79.0

**Cc1ccc(CS(=O)(=O)O)cc1**

bond	radicals formed	bond dissociation enthalpy (kcal/mol)
C-H	Cc1c[c]c(CS(=O)(=O)O)cc1 + hydrogen atom, [H]	113.1
C-H	Cc1[c]cc(CS(=O)(=O)O)cc1 + hydrogen atom, [H]	112.9
O-H	Cc1ccc(CS([O])(=O)=O)cc1 + hydrogen atom, [H]	108.9
C-C	Cc1cc[c]cc1 + [CH2]S(=O)(=O)O	107.3
C-C	methyl radical, [CH3] + O=S(=O)(O)Cc1cc[c]cc1	103.9
C-H	Cc1ccc([CH]S(=O)(=O)O)cc1 + hydrogen atom, [H]	91.5
O-S	Cc1ccc(C[S](=O)=O)cc1 + hydroxyl radical, [OH]	90.2
C-H	[CH2]c1ccc(CS(=O)(=O)O)cc1 + hydrogen atom, [H]	89.7
C-S	[CH2]c1ccc(C)cc1 + O=[S](=O)O	67.5

**N#CCS(=O)(=O)O**

bond	radicals formed	bond dissociation enthalpy (kcal/mol)
C-C	[C]#N + [CH2]S(=O)(=O)O	116.9
O-H	N#CCS([O])(=O)=O + hydrogen atom, [H]	110.4
C-H	N#C[CH]S(=O)(=O)O + hydrogen atom, [H]	97.2
O-S	N#CC[S](=O)=O + hydroxyl radical, [OH]	91.4
C-S	[CH2]C#N + O=[S](=O)O	65.2